Torsional profiles (computed, isolated molecules, the rest relaxed at each angle, atoms numbered as in the SMILES, hydrogens last, ±0.004 eV)

**C/C=C/[Si](C)(C)C**

C2-C3-Si4-C5 angle (degrees),energy (eV)
0,0.000
60,0.052
120,0.000
180,0.052
240,0.000
300,0.052

**Fc1ccc(/C=C/c2ccccc2)cc1**

C6-C7-C8-C9 angle (degrees),energy (eV)
0,0.000
60,0.096
120,0.095
180,0.001
240,0.095
300,0.096